Computed enthalpies of isomers of C8H12N2O4 (gas phase, 298.15 K, ±0.2 kcal/mol):

| isomer | enthalpy above the lowest of these (kcal/mol) |
| --- | --- |
| CN(C)[C@@H]1C(=O)NC(=O)[C@H]1CC(=O)O | 0.0 |
| CN(C)[C@@H]1C(=O)NC(=O)[C@@H]1CC(=O)O | 1.0 |